# Bond dissociation enthalpies (computed, gas phase, 298.15 K, machine-learned potential, ±0.019 eV)

## OC1COC(Cl)C1

bond: radicals formed, bond dissociation enthalpy (eV)
C-O: [OH] + ClC1C[CH]CO1, 4.106
C-Cl: OC1C[CH]OC1 + [Cl], 3.622
O-H: [O]C1COC(Cl)C1 + [H], 4.658
C-H: O[C]1COC(Cl)C1 + [H], 4.221
C-H: OC1[CH]OC(Cl)C1 + [H], 4.148
C-H: OC1CO[C](Cl)C1 + [H], 4.204
C-H: OC1[CH]C(Cl)OC1 + [H], 4.315

## CC(C)c1cnccn1

C-C: [CH3] + C[CH]c1cnccn1, 3.328
C-C: C[CH]C + [c]1cnccn1, 4.269
C-H: [CH2]C(C)c1cnccn1 + [H], 4.441
C-H: C[C](C)c1cnccn1 + [H], 3.740
C-H: CC(C)c1[c]nccn1 + [H], 4.638
C-H: CC(C)c1cn[c]cn1 + [H], 4.671
C-H: CC(C)c1cnc[c]n1 + [H], 4.637

## CS(=O)CC(=N)CF

C-S: [CH3] + N=C(CF)C[S]=O, 2.439
C-S: C[S]=O + [CH2]C(=N)CF, 2.031
C-C: [CH2]S(C)=O + N=[C]CF, 3.987
C-C: CS(=O)C[C]=N + [CH2]F, 3.943
C-F: [CH2]C(=N)CS(C)=O + [F], 4.468
C-H: [CH2]S(=O)CC(=N)CF + [H], 4.421
C-H: CS(=O)[CH]C(=N)CF + [H], 4.075
N-H: CS(=O)CC(=[N])CF + [H], 4.071
C-H: CS(=O)CC(=N)[CH]F + [H], 3.899

## CCC=NCCl

C-C: [CH3] + [CH2]C=NCCl, 3.318
C-C: [CH2]C + [CH]=NCCl, 3.978
C-N: CCC=[N] + [CH2]Cl, 3.157
C-Cl: [CH2]N=CCC + [Cl], 3.140
C-H: [CH2]CC=NCCl + [H], 4.420
C-H: C[CH]C=NCCl + [H], 3.776
C-H: CC[C]=NCCl + [H], 4.236
C-H: CCC=N[CH]Cl + [H], 3.719

## [N-]=[N+]=CC(N)=O

C-C: [CH]=[N+]=[N-] + N[C]=O, 3.860
C-N: [N-]=[N+]=C[C]=O + [NH2], 4.120
C-H: [N-]=[N+]=[C]C(N)=O + [H], 4.450
N-H: [N-]=[N+]=CC([NH])=O + [H], 4.755